Conformers of C[C@H]1CCN[C@H](CO)N1C(N)=O, calculated (gas phase, atoms numbered as in the SMILES, hydrogens last, machine-learned potential, ±0.004 eV)

conformer: shape, ΔE (eV)
1: N5-C6-C7-O8 -57°; C6-C7-O8-H25 74°; C6-N9-C10-N11 -28°; N9-C10-N11-H26 -168°; hydrogen bond N11-H···O8 1.97 Å, 0.000
2: N5-C6-C7-O8 -174°; C6-C7-O8-H25 -52°; C6-N9-C10-N11 42°; N9-C10-N11-H26 168°; hydrogen bond N11-H···O8 1.96 Å, 0.002
3: N5-C6-C7-O8 -177°; C6-C7-O8-H25 -18°; C6-N9-C10-N11 169°; N9-C10-N11-H26 21°; hydrogen bond O8-H···O12 1.89 Å, 0.041
4: N5-C6-C7-O8 -60°; C6-C7-O8-H25 38°; C6-N9-C10-N11 -174°; N9-C10-N11-H26 35°; hydrogen bond O8-H···N5 2.23 Å, 0.091
5: N5-C6-C7-O8 55°; C6-C7-O8-H25 160°; C6-N9-C10-N11 170°; N9-C10-N11-H26 164°, 0.096